## Conformers (calculated, gas phase, atoms numbered as in the SMILES, hydrogens last, ±0.1 kcal/mol)

### NC/C=C\CF

conformer	shape	ΔE (kcal/mol)
1	H7-N1-C2-C3 -174°; N1-C2-C3-C4 -128°; C3-C4-C5-F6 126°	0.00
2	H7-N1-C2-C3 -59°; N1-C2-C3-C4 -58°; C3-C4-C5-F6 -142°	0.51
3	H7-N1-C2-C3 179°; N1-C2-C3-C4 0°; C3-C4-C5-F6 75°	1.33
4	H7-N1-C2-C3 58°; N1-C2-C3-C4 -126°; C3-C4-C5-F6 -23°	1.79

### CCc1c(S(C)(=O)=O)cc(C(N)=O)c2c1CCCCC2

conformer	shape	ΔE (kcal/mol)
1	C1-C2-C3-C4 -100°; C3-C4-S5-C6 -77°; C9-C10-C11-N12 48°; C10-C11-N12-H30 -178°	0.00
2	C1-C2-C3-C4 105°; C3-C4-S5-C6 -71°; C9-C10-C11-N12 46°; C10-C11-N12-H30 8°	0.18
3	C1-C2-C3-C4 96°; C3-C4-S5-C6 75°; C9-C10-C11-N12 45°; C10-C11-N12-H30 6°	0.79
4	C1-C2-C3-C4 -102°; C3-C4-S5-C6 72°; C9-C10-C11-N12 -47°; C10-C11-N12-H30 -6°	1.06

### COC(=O)NC(=O)Nc1ccnnc1

conformer	shape	ΔE (kcal/mol)
1	C1-O2-C3-O4 0°; O2-C3-N5-C6 -180°; C3-N5-C6-O7 180°; N5-C6-N8-C9 180°; C6-N8-C9-C10 1°; hydrogen bond N8-H···O4 1.86 Å	0.00
2	C1-O2-C3-O4 0°; O2-C3-N5-C6 -180°; C3-N5-C6-O7 179°; N5-C6-N8-C9 180°; C6-N8-C9-C10 180°; hydrogen bond N8-H···O4 1.86 Å	1.27
3	C1-O2-C3-O4 0°; O2-C3-N5-C6 -1°; C3-N5-C6-O7 -179°; N5-C6-N8-C9 -180°; C6-N8-C9-C10 -1°	4.78
4	C1-O2-C3-O4 0°; O2-C3-N5-C6 -1°; C3-N5-C6-O7 -179°; N5-C6-N8-C9 -180°; C6-N8-C9-C10 -180°	6.41

### CS[C@H]1CCCCN1

conformer	shape	ΔE (kcal/mol)
1	C1-S2-C3-C4 -60°; S2 on C3 equatorial	0.00
2	C1-S2-C3-C4 172°; S2 on C3 equatorial	0.33
3	C1-S2-C3-C4 81°; S2 on C3 equatorial	1.48
4	C1-S2-C3-C4 50°; S2 on C3 equatorial	3.13
5	C1-S2-C3-C4 -59°; S2 on C3 equatorial	3.72

### CC(C)[C@H]1CCC[C@H]2[C@H](C)[C@@]2(S(=O)(=O)c2cncnn2)N1

conformer	shape	ΔE (kcal/mol)
1	C1-C2-C4-C5 178°; C9-C11-S12-O13 -50°; C11-S12-C15-C16 -140°	0.00
2	C1-C2-C4-C5 -65°; C9-C11-S12-O13 -43°; C11-S12-C15-C16 -133°	1.57
3	C1-C2-C4-C5 162°; C9-C11-S12-O13 -173°; C11-S12-C15-C16 -131°	2.10
4	C1-C2-C4-C5 -64°; C9-C11-S12-O13 -46°; C11-S12-C15-C16 -124°	2.48

### CC(C)[C@H]1CCC[C@@H]2[C@H](C)[C@]2(S(=O)(=O)c2cncnn2)N1

conformer	shape	ΔE (kcal/mol)
1	C1-C2-C4-C5 -167°; C9-C11-S12-O13 179°; C11-S12-C15-C16 143°	0.00
2	C1-C2-C4-C5 -174°; C9-C11-S12-O13 155°; C11-S12-C15-C16 -144°	0.40
3	C1-C2-C4-C5 -59°; C9-C11-S12-O13 41°; C11-S12-C15-C16 114°	1.05
4	C1-C2-C4-C5 -170°; C9-C11-S12-O13 -89°; C11-S12-C15-C16 -114°	3.88
5	C1-C2-C4-C5 173°; C9-C11-S12-O13 135°; C11-S12-C15-C16 106°	5.30